**Reaction enthalpies from bond strengths, computed (gas phase, 298.15 K, bond dissociation enthalpies in kcal/mol, from a machine-learned potential, ±0.4 kcal/mol)**

C=CC=NCO + ammonia (N) → NC=NCO + ethylene (C=C)
Broken: C-C in C=CC=NCO 104.6, N-H in ammonia (N) 107.2
Formed: C-N in NC=NCO 99.0, C-H in ethylene (C=C) 110.5
ΔH = 211.8 - 209.5 = 2.3 kcal/mol

C=CC=NF + hydrogen ([H][H]) → C=CC=N + hydrogen fluoride (F)
Broken: N-F in C=CC=NF 68.6, H-H in hydrogen ([H][H]) 104.1
Formed: N-H in C=CC=N 91.1, F-H in hydrogen fluoride (F) 136.3
ΔH = 172.7 - 227.4 = -54.7 kcal/mol